Calculated conformers of Clc1nc(CCC[C@@H]2C[C@H]3CC[C@H]3C2)cc2[nH]cnc12 (isolated molecules, atoms numbered as in the SMILES, hydrogens last, machine-learned potential, ±0.1 kcal/mol):

conformer: shape, ΔE (kcal/mol)
- 1: N3-C4-C5-C6 58°; C4-C5-C6-C7 68°; C5-C6-C7-C8 -77°; C6-C7-C8-C9 -62°, 0.00
- 2: N3-C4-C5-C6 104°; C4-C5-C6-C7 -60°; C5-C6-C7-C8 81°; C6-C7-C8-C9 179°, 0.68
- 3: N3-C4-C5-C6 58°; C4-C5-C6-C7 57°; C5-C6-C7-C8 57°; C6-C7-C8-C9 177°, 0.84
- 4: N3-C4-C5-C6 62°; C4-C5-C6-C7 63°; C5-C6-C7-C8 179°; C6-C7-C8-C9 -178°, 0.90
- 5: N3-C4-C5-C6 97°; C4-C5-C6-C7 -55°; C5-C6-C7-C8 -57°; C6-C7-C8-C9 -60°, 0.91